Bond strengths (computed, isolated molecules, 298.15 K, ±2 kJ/mol)

CC(C)c1cnccc1C#N

bond: radicals formed | bond dissociation enthalpy (kJ/mol)
C-C: methyl radical, [CH3] + C[CH]c1cnccc1C#N | 317.4
C-C: isopropyl radical, C[CH]C + N#Cc1[c]cncc1 | 435.4
C-C: CC(C)c1[c]ccnc1 + [C]#N | 547.6
C-H: [CH2]C(C)c1cnccc1C#N + hydrogen atom, [H] | 424.7
C-H: C[C](C)c1cnccc1C#N + hydrogen atom, [H] | 368.2
C-H: CC(C)c1[c]nccc1C#N + hydrogen atom, [H] | 445.9
C-H: CC(C)c1cn[c]cc1C#N + hydrogen atom, [H] | 453.5
C-H: CC(C)c1cnc[c]c1C#N + hydrogen atom, [H] | 479.4

CC(C)c1cnccc1C(=O)O

C-C: methyl radical, [CH3] + C[CH]c1cnccc1C(=O)O | 316.2
C-C: isopropyl radical, C[CH]C + O=C(O)c1[c]cncc1 | 418.5
C-C: CC(C)c1[c]ccnc1 + O=[C]O | 423.2
C-O: CC(C)c1cnccc1[C]=O + hydroxyl radical, [OH] | 451.3
C-H: [CH2]C(C)c1cnccc1C(=O)O + hydrogen atom, [H] | 423.2
C-H: C[C](C)c1cnccc1C(=O)O + hydrogen atom, [H] | 371.1
C-H: CC(C)c1[c]nccc1C(=O)O + hydrogen atom, [H] | 443.6
C-H: CC(C)c1cn[c]cc1C(=O)O + hydrogen atom, [H] | 452.2
C-H: CC(C)c1cnc[c]c1C(=O)O + hydrogen atom, [H] | 475.4
O-H: CC(C)c1cnccc1C([O])=O + hydrogen atom, [H] | 455.7

CC(C)c1cnccc1C(C)(C)C

C-C: methyl radical, [CH3] + C[CH]c1cnccc1C(C)(C)C | 319.4
C-C: isopropyl radical, C[CH]C + CC(C)(C)c1[c]cncc1 | 395.2
C-C: CC(C)c1[c]ccnc1 + tert-butyl radical, C[C](C)C | 385.1
C-C: C[C](C)c1ccncc1C(C)C + methyl radical, [CH3] | 320.3
C-H: [CH2]C(C)c1cnccc1C(C)(C)C + hydrogen atom, [H] | 424.2
C-H: C[C](C)c1cnccc1C(C)(C)C + hydrogen atom, [H] | 392.0
C-H: CC(C)c1[c]nccc1C(C)(C)C + hydrogen atom, [H] | 440.5
C-H: CC(C)c1cn[c]cc1C(C)(C)C + hydrogen atom, [H] | 450.1
C-H: CC(C)c1cnc[c]c1C(C)(C)C + hydrogen atom, [H] | 461.9
C-H: [CH2]C(C)(C)c1ccncc1C(C)C + hydrogen atom, [H] | 417.3

CC(C)c1cnccc1CO

C-C: methyl radical, [CH3] + C[CH]c1cnccc1CO | 318.7
C-C: isopropyl radical, C[CH]C + OCc1[c]cncc1 | 419.4
C-C: CC(C)c1[c]ccnc1 + [CH2]O | 405.0
C-O: [CH2]c1ccncc1C(C)C + hydroxyl radical, [OH] | 345.7
C-H: [CH2]C(C)c1cnccc1CO + hydrogen atom, [H] | 424.0
C-H: C[C](C)c1cnccc1CO + hydrogen atom, [H] | 375.7
C-H: CC(C)c1[c]nccc1CO + hydrogen atom, [H] | 443.6
C-H: CC(C)c1cn[c]cc1CO + hydrogen atom, [H] | 449.9
C-H: CC(C)c1cnc[c]c1CO + hydrogen atom, [H] | 471.3
C-H: CC(C)c1cnccc1[CH]O + hydrogen atom, [H] | 348.5
O-H: CC(C)c1cnccc1C[O] + hydrogen atom, [H] | 441.3

CC(C)c1cnccc1F

C-C: methyl radical, [CH3] + C[CH]c1cnccc1F | 322.1
C-C: isopropyl radical, C[CH]C + Fc1[c]cncc1 | 434.7
C-F: CC(C)c1[c]ccnc1 + fluorine atom, [F] | 524.6
C-H: [CH2]C(C)c1cnccc1F + hydrogen atom, [H] | 427.7
C-H: C[C](C)c1cnccc1F + hydrogen atom, [H] | 405.5
C-H: CC(C)c1[c]nccc1F + hydrogen atom, [H] | 446.6
C-H: CC(C)c1cn[c]cc1F + hydrogen atom, [H] | 451.3
C-H: CC(C)c1cnc[c]c1F + hydrogen atom, [H] | 482.9

CC(C)c1cnccc1N

C-C: methyl radical, [CH3] + C[CH]c1cnccc1N | 318.9
C-C: isopropyl radical, C[CH]C + Nc1[c]cncc1 | 422.5
C-N: CC(C)c1[c]ccnc1 + amino radical, [NH2] | 435.9
C-H: [CH2]C(C)c1cnccc1N + hydrogen atom, [H] | 422.8
C-H: C[C](C)c1cnccc1N + hydrogen atom, [H] | 374.5
C-H: CC(C)c1[c]nccc1N + hydrogen atom, [H] | 442.5
C-H: CC(C)c1cn[c]cc1N + hydrogen atom, [H] | 449.1
C-H: CC(C)c1cnc[c]c1N + hydrogen atom, [H] | 474.0
N-H: CC(C)c1cnccc1[NH] + hydrogen atom, [H] | 394.2

CC(C)c1cnccc1N(C)C

C-C: methyl radical, [CH3] + C[CH]c1cnccc1N(C)C | 315.7
C-C: isopropyl radical, C[CH]C + CN(C)c1[c]cncc1 | 402.0
C-N: CC(C)c1[c]ccnc1 + C[N]C | 384.7
C-N: C[N]c1ccncc1C(C)C + methyl radical, [CH3] | 293.6
C-H: [CH2]C(C)c1cnccc1N(C)C + hydrogen atom, [H] | 423.7
C-H: C[C](C)c1cnccc1N(C)C + hydrogen atom, [H] | 368.0
C-H: CC(C)c1[c]nccc1N(C)C + hydrogen atom, [H] | 443.1
C-H: CC(C)c1cn[c]cc1N(C)C + hydrogen atom, [H] | 448.5
C-H: CC(C)c1cnc[c]c1N(C)C + hydrogen atom, [H] | 469.1
C-H: [CH2]N(C)c1ccncc1C(C)C + hydrogen atom, [H] | 384.5

CC(C)c1cnccc1O

C-C: methyl radical, [CH3] + C[CH]c1cnccc1O | 319.7
C-C: isopropyl radical, C[CH]C + Oc1[c]cncc1 | 424.4
C-O: CC(C)c1[c]ccnc1 + hydroxyl radical, [OH] | 464.7
C-H: [CH2]C(C)c1cnccc1O + hydrogen atom, [H] | 423.2
C-H: C[C](C)c1cnccc1O + hydrogen atom, [H] | 375.0
C-H: CC(C)c1[c]nccc1O + hydrogen atom, [H] | 443.8
C-H: CC(C)c1cn[c]cc1O + hydrogen atom, [H] | 449.7
C-H: CC(C)c1cnc[c]c1O + hydrogen atom, [H] | 474.2
O-H: CC(C)c1cnccc1[O] + hydrogen atom, [H] | 382.9